## Deprotonation enthalpies of C=CC(O)C(=O)OCCN, computed (gas phase, 298.15 K, machine-learned potential, ±0.5 kcal/mol)

ion formed	atom	deprotonation enthalpy (kcal/mol)
C=C[C-](O)C(=O)OCCN	C	352.7
C=CC([O-])C(=O)OCCN	O	358.6
C=CC(O)C(=O)OCC[NH-]	N	386.8